# Calculated bonds broken and formed (isolated molecules, 298.15 K, bond dissociation enthalpies in kcal/mol, from a machine-learned potential, ±0.5 kcal/mol)

CP(C)C1CN1S + chlorine, ClCl → CP(C)C1(Cl)CN1S + hydrogen chloride, Cl
Broken: C-H in CP(C)C1CN1S 96.6, Cl-Cl in chlorine, ClCl 57.8
Formed: C-Cl in CP(C)C1(Cl)CN1S 81.5, H-Cl in hydrogen chloride, Cl 103.0
ΔH = 154.4 - 184.5 = -30.1 kcal/mol